Computed bonds broken and formed (isolated molecules, 298.15 K, bond dissociation enthalpies in kJ/mol, from a machine-learned potential, ±3 kJ/mol)

C#CCOC(=O)c1nc(N(C)C)c[nH]1 + hydrogen peroxide, OO -> C#CCOC(=O)O + CN(C)c1c[nH]c(O)n1
Broken: C-C in C#CCOC(=O)c1nc(N(C)C)c[nH]1 472, O-O in hydrogen peroxide, OO 210
Formed: C-O in C#CCOC(=O)O 468, C-O in CN(C)c1c[nH]c(O)n1 499
ΔH = 682 - 967 = -285 kJ/mol